# Isomers of C7H8O2 (computed, isolated molecules, 298.15 K, ±0.8 kJ/mol)

isomer	relative enthalpy (kJ/mol)
C#C/C=C\CC(=O)OC	0.0
C#C/C=C/CC(=O)OC	3.6